## Bond dissociation enthalpies, calculated (isolated molecules, 298.15 K, some bonds left out, ±2 kJ/mol)

### NCc1cc2ccc(Cl)cc2o1

| bond | radicals formed | bond dissociation enthalpy (kJ/mol) |
| --- | --- | --- |
| C-H | NCc1[c]c2ccc(Cl)cc2o1 + hydrogen atom, [H] | 503 |
| C-H | NCc1cc2ccc(Cl)[c]c2o1 + hydrogen atom, [H] | 488 |
| C-H | NCc1cc2c[c]c(Cl)cc2o1 + hydrogen atom, [H] | 481 |
| C-H | NCc1cc2[c]cc(Cl)cc2o1 + hydrogen atom, [H] | 475 |
| C-C | [CH2]N + Clc1ccc2c[c]oc2c1 | 441 |
| N-H | [NH]Cc1cc2ccc(Cl)cc2o1 + hydrogen atom, [H] | 422 |
| C-Cl | NCc1cc2cc[c]cc2o1 + chlorine atom, [Cl] | 405 |
| C-H | N[CH]c1cc2ccc(Cl)cc2o1 + hydrogen atom, [H] | 332 |
| C-N | amino radical, [NH2] + [CH2]c1cc2ccc(Cl)cc2o1 | 292 |

### CC(=O)OC1CC(=O)N(Cl)C1

| bond | radicals formed | bond dissociation enthalpy (kJ/mol) |
| --- | --- | --- |
| C-O | acetyl radical, C[C]=O + [O]C1CC(=O)N(Cl)C1 | 423 |
| C-H | CC(=O)O[C]1CC(=O)N(Cl)C1 + hydrogen atom, [H] | 415 |
| C-H | [CH2]C(=O)OC1CC(=O)N(Cl)C1 + hydrogen atom, [H] | 412 |
| C-H | CC(=O)OC1[CH]C(=O)N(Cl)C1 + hydrogen atom, [H] | 407 |
| C-C | methyl radical, [CH3] + O=[C]OC1CC(=O)N(Cl)C1 | 400 |
| C-H | CC(=O)OC1[CH]N(Cl)C(=O)C1 + hydrogen atom, [H] | 393 |
| C-O | CC([O])=O + O=C1C[CH]CN1Cl | 370 |
| Cl-N | CC(=O)OC1C[N]C(=O)C1 + chlorine atom, [Cl] | 265 |

### CC(C)C(=Cc1ncn[nH]1)c1cccs1

| bond | radicals formed | bond dissociation enthalpy (kJ/mol) |
| --- | --- | --- |
| C-C | [CH]=C(c1cccs1)C(C)C + [c]1ncn[nH]1 | 528 |
| C-C | CC(C)[C]=Cc1ncn[nH]1 + [c]1cccs1 | 497 |
| C-H | CC(C)C(=Cc1n[c]n[nH]1)c1cccs1 + hydrogen atom, [H] | 496 |
| C-H | CC(C)C(=Cc1ncn[nH]1)c1cc[c]s1 + hydrogen atom, [H] | 492 |
| C-H | CC(C)C(=Cc1ncn[nH]1)c1[c]ccs1 + hydrogen atom, [H] | 484 |
| C-H | CC(C)C(=Cc1ncn[nH]1)c1c[c]cs1 + hydrogen atom, [H] | 484 |
| C-H | CC(C)C(=[C]c1ncn[nH]1)c1cccs1 + hydrogen atom, [H] | 449 |
| C-H | [CH2]C(C)C(=Cc1ncn[nH]1)c1cccs1 + hydrogen atom, [H] | 426 |
| N-H | CC(C)C(=CC1=NC=N[N]1)c1cccs1 + hydrogen atom, [H] | 417 |
| C-C | isopropyl radical, C[CH]C + [C](=Cc1ncn[nH]1)c1cccs1 | 378 |
| C-H | C[C](C)C(=Cc1ncn[nH]1)c1cccs1 + hydrogen atom, [H] | 338 |
| C-C | methyl radical, [CH3] + C[CH]C(=Cc1ncn[nH]1)c1cccs1 | 302 |

### CC(=O)Nc1cccc2cc(Br)[nH]c12

| bond | radicals formed | bond dissociation enthalpy (kJ/mol) |
| --- | --- | --- |
| C-H | CC(=O)Nc1cccc2[c]c(Br)[nH]c12 + hydrogen atom, [H] | 506 |
| C-H | CC(=O)Nc1cc[c]c2cc(Br)[nH]c12 + hydrogen atom, [H] | 477 |
| C-N | CC([NH])=O + Brc1cc2ccc[c]c2[nH]1 | 475 |
| C-H | CC(=O)Nc1[c]ccc2cc(Br)[nH]c12 + hydrogen atom, [H] | 475 |
| C-H | CC(=O)Nc1c[c]cc2cc(Br)[nH]c12 + hydrogen atom, [H] | 474 |
| C-H | [CH2]C(=O)Nc1cccc2cc(Br)[nH]c12 + hydrogen atom, [H] | 410 |
| N-H | CC(=O)[N]c1cccc2cc(Br)[nH]c12 + hydrogen atom, [H] | 386 |
| C-C | methyl radical, [CH3] + O=[C]Nc1cccc2cc(Br)[nH]c12 | 376 |
| N-H | CC(=O)Nc1cccc2c1[N]C(Br)=C2 + hydrogen atom, [H] | 369 |
| C-Br | CC(=O)Nc1cccc2c[c][nH]c12 + bromine atom, [Br] | 362 |
| C-N | acetyl radical, C[C]=O + [NH]c1cccc2cc(Br)[nH]c12 | 337 |

### CC(C)(C)CC(=O)NO

| bond | radicals formed | bond dissociation enthalpy (kJ/mol) |
| --- | --- | --- |
| C-H | [CH2]C(C)(C)CC(=O)NO + hydrogen atom, [H] | 429 |
| C-H | CC(C)(C)[CH]C(=O)NO + hydrogen atom, [H] | 396 |
| C-C | methyl radical, [CH3] + C[C](C)CC(=O)NO | 365 |
| N-H | CC(C)(C)CC(=O)[N]O + hydrogen atom, [H] | 355 |
| C-C | tert-butyl radical, C[C](C)C + [CH2]C(=O)NO | 348 |
| O-H | CC(C)(C)CC(=O)N[O] + hydrogen atom, [H] | 328 |
| C-N | CC(C)(C)C[C]=O + [NH]O | 326 |
| N-O | CC(C)(C)CC([NH])=O + hydroxyl radical, [OH] | 296 |

### O=C(O)CNC(=O)OCCO

| bond | radicals formed | bond dissociation enthalpy (kJ/mol) |
| --- | --- | --- |
| O-H | [O]C(=O)CNC(=O)OCCO + hydrogen atom, [H] | 467 |
| C-O | O=[C]CNC(=O)OCCO + hydroxyl radical, [OH] | 462 |
| N-H | O=C(O)C[N]C(=O)OCCO + hydrogen atom, [H] | 461 |
| O-H | [O]CCOC(=O)NCC(=O)O + hydrogen atom, [H] | 450 |
| C-N | [NH]CC(=O)O + O=[C]OCCO | 429 |
| C-O | O=[C]NCC(=O)O + [O]CCO | 420 |
| C-H | O=C(O)CNC(=O)O[CH]CO + hydrogen atom, [H] | 418 |
| C-O | [CH2]COC(=O)NCC(=O)O + hydroxyl radical, [OH] | 404 |
| C-N | [CH2]C(=O)O + [NH]C(=O)OCCO | 389 |
| C-O | [O]C(=O)NCC(=O)O + [CH2]CO | 384 |
| C-H | O=C(O)CNC(=O)OC[CH]O + hydrogen atom, [H] | 382 |
| C-C | [CH2]OC(=O)NCC(=O)O + [CH2]O | 368 |
| C-C | O=[C]O + [CH2]NC(=O)OCCO | 361 |
| C-H | O=C(O)[CH]NC(=O)OCCO + hydrogen atom, [H] | 353 |

### CC(=O)c1c[nH]c(C(C)(C)C)n1

| bond | radicals formed | bond dissociation enthalpy (kJ/mol) |
| --- | --- | --- |
| C-H | CC(=O)c1[c][nH]c(C(C)(C)C)n1 + hydrogen atom, [H] | 507 |
| C-C | CC(=O)c1c[nH][c]n1 + tert-butyl radical, C[C](C)C | 447 |
| C-C | acetyl radical, C[C]=O + CC(C)(C)c1n[c]c[nH]1 | 443 |
| C-H | [CH2]C(C)(C)c1nc(C(C)=O)c[nH]1 + hydrogen atom, [H] | 425 |
| C-H | [CH2]C(=O)c1c[nH]c(C(C)(C)C)n1 + hydrogen atom, [H] | 401 |
| N-H | CC(=O)C1=C[N]C(C(C)(C)C)=N1 + hydrogen atom, [H] | 396 |
| C-C | methyl radical, [CH3] + CC(C)(C)c1nc([C]=O)c[nH]1 | 365 |
| C-C | C[C](C)c1nc(C(C)=O)c[nH]1 + methyl radical, [CH3] | 334 |

### CC(=O)NCC(=O)SCBr

| bond | radicals formed | bond dissociation enthalpy (kJ/mol) |
| --- | --- | --- |
| N-H | CC(=O)[N]CC(=O)SCBr + hydrogen atom, [H] | 459 |
| C-H | [CH2]C(=O)NCC(=O)SCBr + hydrogen atom, [H] | 412 |
| C-N | acetyl radical, C[C]=O + [NH]CC(=O)SCBr | 404 |
| C-H | CC(=O)NCC(=O)S[CH]Br + hydrogen atom, [H] | 400 |
| C-N | CC([NH])=O + [CH2]C(=O)SCBr | 377 |
| C-C | methyl radical, [CH3] + O=[C]NCC(=O)SCBr | 374 |
| C-H | CC(=O)N[CH]C(=O)SCBr + hydrogen atom, [H] | 340 |
| C-C | [CH2]NC(C)=O + O=[C]SCBr | 319 |
| C-S | CC(=O)NC[C]=O + [S]CBr | 318 |
| C-S | CC(=O)NCC(=O)[S] + [CH2]Br | 310 |
| C-Br | [CH2]SC(=O)CNC(C)=O + bromine atom, [Br] | 259 |